## Conformers of CC(=O)N/C=C/[C@H]1C[C@@H]1OC(F)(F)F (computed, gas phase, atoms numbered as in the SMILES, hydrogens last, machine-learned potential, ±0.4 kJ/mol)

conformer	shape	relative energy (kJ/mol)
1	C1-C2-N4-C5 179°; C2-N4-C5-C6 178°; C5-C6-C7-C8 22°; C8-C9-O10-C11 -154°; C9-O10-C11-F12 64°	0.0
2	C1-C2-N4-C5 180°; C2-N4-C5-C6 178°; C5-C6-C7-C8 21°; C8-C9-O10-C11 -155°; C9-O10-C11-F12 -58°	0.0
3	C1-C2-N4-C5 -178°; C2-N4-C5-C6 178°; C5-C6-C7-C8 21°; C8-C9-O10-C11 -154°; C9-O10-C11-F12 -57°	0.0
4	C1-C2-N4-C5 -178°; C2-N4-C5-C6 178°; C5-C6-C7-C8 20°; C8-C9-O10-C11 -155°; C9-O10-C11-F12 -57°	0.2
5	C1-C2-N4-C5 -178°; C2-N4-C5-C6 -177°; C5-C6-C7-C8 -102°; C8-C9-O10-C11 -153°; C9-O10-C11-F12 66°	4.1